Enthalpies of isomers (calculated, isolated molecules, 298.15 K)

C18H20F2N2O (±0.3 kcal/mol)

| isomer | ΔH relative to the lowest isomer listed (kcal/mol) |
| --- | --- |
| O=C(Nc1cccc2c(F)ccnc12)[C@@H]1CCCC[C@@H](F)CC1 | 0.0 |
| O=C(Nc1cccc2c(F)ccnc12)[C@@H]1CCCC[C@H](F)CC1 | 0.3 |

C11H10N2O5 (±0.3 kcal/mol)

| isomer | ΔH relative to the lowest isomer listed (kcal/mol) |
| --- | --- |
| O=C1[C@H]([N+](=O)[O-])CC[C@@H]1c1ccc([N+](=O)[O-])cc1 | 0.0 |
| O=C1[C@@H](c2ccc([N+](=O)[O-])cc2)CC[C@@H]1[N+](=O)[O-] | 0.8 |

C9H9N7O2S (±0.3 kcal/mol)

| isomer | ΔH relative to the lowest isomer listed (kcal/mol) |
| --- | --- |
| COc1c(/N=C/OCc2nnsn2)nn(C#N)c1C | 0.0 |
| COc1c(/N=C\OCc2nnsn2)nn(C#N)c1C | 7.3 |

C7H13NO3 (±0.5 kcal/mol)

| isomer | ΔH relative to the lowest isomer listed (kcal/mol) |
| --- | --- |
| C=C(C)[C@@](N)(O)CCC(=O)O | 0.0 |
| CC(=O)C[C@@](N)(O)C[C@@H]1CO1 | 28.1 |

C8H16N4O (±0.2 kcal/mol)

| isomer | ΔH relative to the lowest isomer listed (kcal/mol) |
| --- | --- |
| C[C@@]1(NO)CC[C@@H](C#N)[C@H](NN)C1 | 0.0 |
| C[C@@]1(NO)CC[C@@H](C#N)[C@@H](NN)C1 | 1.2 |
| C[C@@]1(NO)CC[C@H](C#N)[C@H](NN)C1 | 1.3 |
| C[C@@]1(NO)CC[C@H](C#N)[C@@H](NN)C1 | 1.7 |

C15H17N3O4 (±0.9 kcal/mol)

| isomer | ΔH relative to the lowest isomer listed (kcal/mol) |
| --- | --- |
| O=CNc1nc(OC2CCCCCC2)nc2occ(C=O)c12 | 0.0 |
| COC(=O)Cc1c(C(=O)OC)cccc1N(C)c1ccn[nH]1 | 12.6 |
| COC(=O)[C@@H]1CCCC[C@@H]1NC(=O)c1cnc2conc2c1 | 24.5 |
| COC(=O)c1cc(C=O)c2cc(N)nc([C@@H](C)NO)c2c1C | 31.3 |
| C=CCO[C@@]1(C#N)CCCc2cnc(OCC(=O)OC)nc21 | 32.0 |
| O=C(CCO)c1ccc2c(c1O)CCC[C@@H]2Nc1cnno1 | 33.8 |
| C#Cc1cccc(O[C@@H](C)NC(=O)[C@@H]2COCN2)c1C(N)=O | 33.9 |
| CC(C)ONc1ccnnc1[C@@H](O)c1ccc(C(=O)O)cc1 | 47.6 |
| C=C[C@@H]1CNc2c1cc(C#N)c([N+](=O)[O-])c2OCCCCO | 101.7 |

C9H11ClO (±0.5 kcal/mol)

| isomer | ΔH relative to the lowest isomer listed (kcal/mol) |
| --- | --- |
| OC[C@@H](Cl)Cc1ccccc1 | 0.0 |
| CCCOc1cccc(Cl)c1 | 7.6 |
| C=C/C=C(\CCl)C(=O)C(=C)C | 36.7 |
| ClC/C=C/C=C/C=C/[C@@H]1CO1 | 61.6 |
| C#C/C=C\CO[C@@H](C=C)CCl | 78.9 |
| C#CC[C@@H](C=C)OC/C=C\Cl | 81.6 |

C11H16O (±0.5 kcal/mol)

| isomer | ΔH relative to the lowest isomer listed (kcal/mol) |
| --- | --- |
| CC(C)(C)/C=C/C=C/C=C/C=O | 0.0 |
| C=C(C)/C=C/C=C/C=C/CCO | 11.7 |
| C=C(C)CC(=O)/C=C/C1CCC1 | 12.5 |
| CC#CCC(=O)/C=C/C(C)(C)C | 15.5 |
| C=CC/C=C/C=C/C=C/CCO | 19.8 |
| CC(=O)CCC=C=CC1CCC1 | 23.8 |
| OC/C=C/C=C/C=C/C1CCC1 | 24.4 |
| OCC/C=C/C=C/C=C/C1CC1 | 25.5 |
| CC(C)\C=C/C=C/C=C/[C@@H]1CO1 | 28.6 |
| CO/C=C/C=C/C=C/C1CCC1 | 30.4 |
| C=CC/C=C/C=C/C=C/COC | 31.2 |
| COC/C=C/C=C/C=C/C1CC1 | 36.9 |